Calculated reaction thermochemistry (gas phase, 298.15 K, ±0.04 eV)

reaction: type; ΔH (eV); ΔG (eV)
CS(=O)(=O)c1ccc(C(F)(F)F)nn1 + chlorine (ClCl) ⇌ CS(=O)(=O)c1cc(Cl)c(C(F)(F)F)nn1 + hydrogen chloride (Cl): chlorination of the aromatic ring; -1.052; -1.020
CS(=O)(=O)c1ccc(C(N)=O)nn1 + nitric acid (O[N+](=O)[O-]) ⇌ CS(=O)(=O)c1cc([N+](=O)[O-])c(C(N)=O)nn1 + water (O): nitration of the aromatic ring with nitric acid; -0.709; -0.642